Conformers of O=C[C@@]1(/N=C/c2ccnc(OC(F)(F)F)n2)CCCC[C@H]1C(F)F (computed, isolated molecules, atoms numbered as in the SMILES, hydrogens last, from a machine-learned potential, ±0.004 eV):

conformer: shape | relative energy (eV)
1: O1-C2-C3-N4 -120°; C2-C3-N4-C5 48°; N4-C5-C6-C7 3°; N9-C10-O11-C12 -1°; C10-O11-C12-F13 -61°; C2 on C3 axial; N4 on C3 equatorial; C22 on C21 equatorial | 0.000
2: O1-C2-C3-N4 140°; C2-C3-N4-C5 -158°; N4-C5-C6-C7 -6°; N9-C10-O11-C12 180°; C10-O11-C12-F13 62°; C2 on C3 axial; N4 on C3 equatorial; C22 on C21 equatorial | 0.011
3: O1-C2-C3-N4 139°; C2-C3-N4-C5 -171°; N4-C5-C6-C7 -8°; N9-C10-O11-C12 -1°; C10-O11-C12-F13 -180°; C2 on C3 axial; N4 on C3 equatorial; C22 on C21 equatorial | 0.013
4: O1-C2-C3-N4 -140°; C2-C3-N4-C5 169°; N4-C5-C6-C7 4°; N9-C10-O11-C12 1°; C10-O11-C12-F13 61°; C2 on C3 axial; N4 on C3 equatorial; C22 on C21 equatorial | 0.047
5: O1-C2-C3-N4 135°; C2-C3-N4-C5 56°; N4-C5-C6-C7 6°; N9-C10-O11-C12 -1°; C10-O11-C12-F13 62°; C2 on C3 axial; N4 on C3 equatorial; C22 on C21 equatorial | 0.085